**Calculated conformers of CP(C)OCc1ccn[nH]1 (gas phase, atoms numbered as in the SMILES, hydrogens last, from a machine-learned potential, ±0.004 eV)**

conformer	shape	energy above the lowest (eV)
1	C1-P2-O4-C5 -103°; P2-O4-C5-C6 -169°; O4-C5-C6-C7 -165°	0.000
2	C1-P2-O4-C5 43°; P2-O4-C5-C6 -94°; O4-C5-C6-C7 156°	0.020
3	C1-P2-O4-C5 58°; P2-O4-C5-C6 -165°; O4-C5-C6-C7 -179°	0.037